## Reaction thermochemistry (computed, gas phase, 298.15 K, ±3 kJ/mol)

| reaction | type | ΔH (kJ/mol) | Gibbs energy of reaction (kJ/mol) |
| --- | --- | --- | --- |
| ClCCc1cccnn1 = C=Cc1cccnn1 + hydrogen chloride (Cl) | reverse of the addition of hydrogen chloride to the C=C bond | 58.1 | 13.2 |
| C=Cc1nnccc1[N+](=O)[O-] + water (O) = C=Cc1cccnn1 + nitric acid (O[N+](=O)[O-]) | reverse of the nitration of the aromatic ring with nitric acid | 95.8 | 89.9 |